# Computed reaction energies (isolated molecules, 298.15 K, ±3 kJ/mol)

reaction	type	ΔH (kJ/mol)
OCC(O)Cc1ccc(F)cc1 + chlorine, ClCl → OCC(O)Cc1ccc(F)cc1Cl + hydrogen chloride, Cl	chlorination of the aromatic ring	-121.2
OCC(O)Cc1ccc(F)cc1 → OC=CCc1ccc(F)cc1 + water, O	loss of water	40.5
OCC(O)Cc1ccc(F)cc1 + chlorine, ClCl → OCC(O)Cc1ccc(F)c(Cl)c1 + hydrogen chloride, Cl	chlorination of the aromatic ring	-108.7
OCC(O)Cc1ccc(F)cc1 + nitric acid, O[N+](=O)[O-] → O=[N+]([O-])c1cc(F)ccc1CC(O)CO + water, O	nitration of the aromatic ring with nitric acid	-113.0
OCC(O)Cc1ccc(F)cc1 + methane, C → CC(O)CO + Cc1ccc(F)cc1	exchange of groups with methane	15.0
OCC(O)Cc1ccc(F)cc1 + methane, C → CC(O)Cc1ccc(F)cc1 + methanol, CO	exchange of groups with methane	27.5
OCC(O)Cc1ccc(F)cc1 + nitric acid, O[N+](=O)[O-] → O=[N+]([O-])c1cc(CC(O)CO)ccc1F + water, O	nitration of the aromatic ring with nitric acid	-95.8
OCC(O)Cc1ccc(F)cc1 + chlorine, ClCl → OCC(O)(Cl)Cc1ccc(F)cc1 + hydrogen chloride, Cl	chlorination of a saturated carbon	-150.0
OCC(O)Cc1ccco1 + methane, C → 2-ethylfuran, CCc1ccco1 + ethylene glycol, OCCO	exchange of groups with methane	33.0
OCC(O)Cc1ccco1 + methane, C → CC(O)CO + 2-methylfuran, Cc1ccco1	exchange of groups with methane	13.1
OCC(O)Cc1ccco1 → O=C(CO)Cc1ccco1 + hydrogen, [H][H]	loss of hydrogen from the alcohol	65.7
OCC(O)Cc1ccco1 + chlorine, ClCl → OCC(O)Cc1ccc(Cl)o1 + hydrogen chloride, Cl	chlorination of the aromatic ring	-110.2
OCC(O)Cc1ccco1 → OC=CCc1ccco1 + water, O	loss of water	43.1
OCC(O)Cc1ccco1 → OCC=Cc1ccco1 + water, O	loss of water	42.2
OCC(O)Cc1ccco1 + chlorine, ClCl → OC(Cl)C(O)Cc1ccco1 + hydrogen chloride, Cl	chlorination of a saturated carbon	-140.0
OCC(O)Cc1ccco1 + chlorine, ClCl → OCC(O)C(Cl)c1ccco1 + hydrogen chloride, Cl	chlorination of a saturated carbon	-121.6
OCC(O)Cc1ccncc1 + nitric acid, O[N+](=O)[O-] → O=[N+]([O-])c1cc(CC(O)CO)ccn1 + water, O	nitration of the aromatic ring with nitric acid	-119.8
OCC(O)Cc1ccncc1 + chlorine, ClCl → OCC(O)(Cl)Cc1ccncc1 + hydrogen chloride, Cl	chlorination of a saturated carbon	-149.1
OCC(O)Cc1ccncc1 → O=C(CO)Cc1ccncc1 + hydrogen, [H][H]	loss of hydrogen from the alcohol	66.1
OCC(O)Cc1ccncc1 → O=CC(O)Cc1ccncc1 + hydrogen, [H][H]	loss of hydrogen from the alcohol	79.2
OCC(O)Cc1ccncc1 + chlorine, ClCl → OC(Cl)C(O)Cc1ccncc1 + hydrogen chloride, Cl	chlorination of a saturated carbon	-144.6
OCC(O)Cc1ccncc1 + chlorine, ClCl → OCC(O)Cc1ccnc(Cl)c1 + hydrogen chloride, Cl	chlorination of the aromatic ring	-128.3
OCC(O)Cc1ccncc1 + methane, C → CC(O)CO + Cc1ccncc1	exchange of groups with methane	12.7
OCC(O)Cc1ccncc1 → OCC=Cc1ccncc1 + water, O	loss of water	46.6
OCCC(O)C(O)c1cccs1 → OCCC(O)=Cc1cccs1 + water, O	loss of water	16.4
OCCC(O)C(O)c1cccs1 → O=C(c1cccs1)C(O)CCO + hydrogen, [H][H]	loss of hydrogen from the alcohol	55.3
OCCC(O)C(O)c1cccs1 + chlorine, ClCl → OCCC(O)(Cl)C(O)c1cccs1 + hydrogen chloride, Cl	chlorination of a saturated carbon	-141.8
OCCC(O)C(O)c1cccs1 + methane, C → 2-methylthiophene, Cc1cccs1 + OCCC(O)CO	exchange of groups with methane	27.6
OCCC(O)C(O)c1cccs1 → O=CCC(O)C(O)c1cccs1 + hydrogen, [H][H]	loss of hydrogen from the alcohol	80.2
OCCC(O)C(O)c1cccs1 + nitric acid, O[N+](=O)[O-] → O=[N+]([O-])c1ccc(C(O)C(O)CCO)s1 + water, O	nitration of the aromatic ring with nitric acid	-107.2
OCCC(O)C(O)c1cccs1 + chlorine, ClCl → OCCC(O)C(O)c1cc(Cl)cs1 + hydrogen chloride, Cl	chlorination of the aromatic ring	-109.4
OCCC(O)C(O)c1cccs1 + chlorine, ClCl → OCCC(O)C(O)c1ccc(Cl)s1 + hydrogen chloride, Cl	chlorination of the aromatic ring	-104.1
OCCC(O)CO → OCC=CCO + water, O	loss of water	61.1
OCCC(O)CO → O=CC(O)CCO + hydrogen, [H][H]	loss of hydrogen from the alcohol	75.0
OCCC(O)CO → O=CCC(O)CO + hydrogen, [H][H]	loss of hydrogen from the alcohol	69.9
OCCC(O)CO + chlorine, ClCl → OCCC(O)C(O)Cl + hydrogen chloride, Cl	chlorination of a saturated carbon	-139.7
OCCC(O)CO + chlorine, ClCl → OCCC(O)(Cl)CO + hydrogen chloride, Cl	chlorination of a saturated carbon	-150.7
OCCC(O)CO + methane, C → CC(O)CO + ethanol, CCO	exchange of groups with methane	17.9
OCCC(O)CO → C=CC(O)CO + water, O	loss of water	45.4
OCCC(O)CO + methane, C → 1-propanol, CCCO + ethylene glycol, OCCO	exchange of groups with methane	37.1
OCCCC(O)C(O)C(F)(F)F → O=C(CCCO)C(O)C(F)(F)F + hydrogen, [H][H]	loss of hydrogen from the alcohol	67.8
OCCCC(O)C(O)C(F)(F)F → OCCC=CC(O)C(F)(F)F + water, O	loss of water	52.4
OCCCC(O)C(O)C(F)(F)F + methane, C → CC(O)C(O)C(F)(F)F + 1-propanol, CCCO	exchange of groups with methane	17.1
OCCCC(O)C(O)C(F)(F)F → O=CCCC(O)C(O)C(F)(F)F + hydrogen, [H][H]	loss of hydrogen from the alcohol	78.3
OCCCC(O)C(O)C(F)(F)F + chlorine, ClCl → OC(Cl)CCC(O)C(O)C(F)(F)F + hydrogen chloride, Cl	chlorination of a saturated carbon	-138.6
OCCCC(O)C(O)C(F)(F)F + chlorine, ClCl → OCCCC(O)(Cl)C(O)C(F)(F)F + hydrogen chloride, Cl	chlorination of a saturated carbon	-129.5
OCCCC(O)C(O)C(F)(F)F + methane, C → CC(O)C(O)CCCO + fluoroform, FC(F)F	exchange of groups with methane	28.9
OCCCC(O)C(O)C(F)(F)F → C=CCC(O)C(O)C(F)(F)F + water, O	loss of water	46.5
C#CC(=O)C=CC(O)B(O)O + hydrogen bromide, Br → C#CC(=O)CC(Br)C(O)B(O)O	addition of hydrogen bromide to the C=C bond	-60.0
C#CC(=O)C=CC(O)B(O)O + hydrogen cyanide, C#N → C#CC(O)(C#N)C=CC(O)B(O)O	addition of hydrogen cyanide to the carbonyl group	-13.7
C#CC(=O)C=CC(O)B(O)O + methane, C → C#CC(=O)C=CC + OCB(O)O	exchange of groups with methane	21.0
C#CC(=O)C=CC(O)B(O)O + methanol, CO → C#CC(O)(C=CC(O)B(O)O)OC	addition of methanol to the carbonyl group	-11.9
C#CC(=O)C=CC(O)B(O)O + 1,3-butadiene, C=CC=C → C#CC(=O)C1CC=CCC1C(O)B(O)O	Diels-Alder reaction with 1,3-butadiene	-145.7
C#CC(=O)C=CC(O)B(O)O → C#CC(=O)C=CC(=O)B(O)O + hydrogen, [H][H]	loss of hydrogen from the alcohol	81.5
C#CC(=O)C=CC(O)B(O)O + hydrogen, [H][H] → C#CC(O)C=CC(O)B(O)O	hydrogenation of the C=O bond	-45.9
C#CC(=O)C=CC(O)B(O)O + hydroxylamine, NO → C#CC(C=CC(O)B(O)O)=NO + water, O	oxime formation	-52.0
C#CC(=O)C=CC(O)C(F)F + hydrogen bromide, Br → C#CC(=O)C(Br)CC(O)C(F)F	addition of hydrogen bromide to the C=C bond	-53.2
C#CC(=O)C=CC(O)C(F)F + hydrogen, [H][H] → C=CC(=O)C=CC(O)C(F)F	hydrogenation of the C#C bond to C=C	-184.4
C#CC(=O)C=CC(O)C(F)F + 1,3-butadiene, C=CC=C → C#CC(=O)C1CC=CCC1C(O)C(F)F	Diels-Alder reaction with 1,3-butadiene	-156.9
C#CC(=O)C=CC(O)C(F)F + water, O → C#CC(=O)C(O)CC(O)C(F)F	addition of water to the C=C bond	-47.3
C#CC(=O)C=CC(O)C(F)F + hydroxylamine, NO → C#CC(C=CC(O)C(F)F)=NO + water, O	oxime formation	-60.8
C#CC(=O)C=CC(O)C(F)F + water, O → C#CC(O)(O)C=CC(O)C(F)F	hydration of the carbonyl group	1.7
C#CC(=O)C=CC(O)C(F)F → C#CC(=O)C=CC(=O)C(F)F + hydrogen, [H][H]	loss of hydrogen from the alcohol	91.0